**Tautomers (computed, isolated molecules, 298.15 K, machine-learned potential, ±0.6 kcal/mol)**

tautomer A: tautomer B; ΔH (A to B) (kcal/mol); ΔG (A to B) (kcal/mol)
CC(CN)OC(=O)Cc1ccncc1: CC(CN)OC(=O)C=C1C=CNC=C1; 12.1; 12.2
CC(CN)OC(=O)Cc1ccncc1: CC(CN)OC(O)=Cc1ccncc1; 18.4; 19.4
CC(CO)OC(=O)CCC(=O)O: CC(CO)OC(O)=CCC(=O)O; 28.8; 28.3
CC(CO)OC(=O)CCC(=O)O: CC(CO)OC(=O)CC=C(O)O; 25.0; 24.7
CC(CO)OC(=O)CCC(=O)O: CC(CO)OC(O)=CC=C(O)O; 46.3; 46.8
CC(COc1ccccc1)OC(=O)CB(O)O: CC(COc1ccccc1)OC(O)=CB(O)O; 21.7; 22.0
CC(COc1ccccc1)OC(=O)CC(F)(F)F: CC(COc1ccccc1)OC(O)=CC(F)(F)F; 22.8; 22.5
CC(COc1ccccc1)OC(=O)CCCO: CC(COc1ccccc1)OC(O)=CCCO; 26.5; 25.8
CC(CP(C)C)OC(=O)CC(F)(F)F: CC(CP(C)C)OC(O)=CC(F)(F)F; 23.7; 24.0
CC(CS(C)(=O)=O)OC(=O)C[Si](C)(C)C: CC(CS(C)(=O)=O)OC(O)=C[Si](C)(C)C; 25.7; 25.6
CC(CS(C)(=O)=O)OC(=O)Cc1ccc(F)cc1: CC(CS(C)(=O)=O)OC(O)=Cc1ccc(F)cc1; 23.2; 23.3